Computed reaction thermochemistry (gas phase, 298.15 K, machine-learned potential, ±3 kJ/mol):

reaction	reaction enthalpy (kJ/mol)	Gibbs energy of reaction (kJ/mol)	log10 K
CCc1cccc(NCCc2ccccc2)c1 + nitric acid, O[N+](=O)[O-] ⇌ CCc1cc(NCCc2ccccc2)cc([N+](=O)[O-])c1 + water, O	-134	-127	22.3
CC(=O)NCO[SiH2]S + chlorine, ClCl ⇌ O=C(CCl)NCO[SiH2]S + hydrogen chloride, Cl	-105	-102	17.9
O=C(O)CC=CC(=O)CCc1ccccc1 + methylamine, CN ⇌ CNC(=O)CC=CC(=O)CCc1ccccc1 + water, O	-37	-35	6.2
N#CCC(=O)Nc1cccc(C#N)c1 + chlorine, ClCl ⇌ N#CCC(=O)Nc1ccc(Cl)c(C#N)c1 + hydrogen chloride, Cl	-112	-109	19.1
O=C1CCCCN1CO ⇌ O=CN1CCCCC1=O + hydrogen, [H][H]	41	4	-0.7
CCC1CCCC(C)C1 + methane, C ⇌ ethane, CC + CC1CCCC(C)C1	9	6	-1.0
C=CCCC(C)OC(=O)CC(=C)C + 1,3-butadiene, C=CC=C ⇌ C=C(C)CC(=O)OC(C)CCC1CC=CCC1	-165	-96	16.8
FC(F)(F)c1ccnc(S)c1 + chlorine, ClCl ⇌ FC(F)(F)c1cc(S)nc(Cl)c1 + hydrogen chloride, Cl	-124	-121	21.3
C=CC(C#N)OC(=O)Cc1ccc(OC)cc1 + bromine, BrBr ⇌ COc1ccc(CC(=O)OC(C#N)C(Br)CBr)cc1	-115	-62	10.9
NCc1cnc(Br)nc1 + nitric acid, O[N+](=O)[O-] ⇌ NCc1cnc(Br)nc1[N+](=O)[O-] + water, O	-105	-98	17.1
COC(=O)CC(CC#N)OC(C)=O + water, O ⇌ COC(=O)CC(CC(N)=O)OC(C)=O	-71	-23	4.1